# Proton affinities of C=C=CC=O (calculated, isolated molecules, 298.15 K, from a machine-learned potential, ±1.7 kJ/mol)

ion formed    atom  proton affinity (kJ/mol)
C=C=CC=[OH+]  O     819